Calculated geometry of CC(=O)N/C=N\CC(F)F, C5H8F2N2O (gas phase, Å, at the energy minimum)

Rotational constants (GHz): 2.707, 0.649, 0.559

18
C5H8F2N2O
H 2.73 -1.14 -1.07
C -0.26 1.42 -0.05
F -3.12 -1.87 0.43
H -2.92 -0.21 1.53
C 2.91 -0.55 -0.18
C 2.05 0.68 -0.17
O 2.48 1.81 -0.16
C -2.40 -0.77 0.76
N -1.52 1.32 -0.14
H 0.39 -0.54 -0.12
C -2.10 0.04 -0.48
N 0.69 0.42 -0.20
F -1.22 -1.23 1.30
H 3.95 -0.25 -0.15
H 2.69 -1.17 0.69
H 0.19 2.39 0.14
H -3.05 0.22 -0.98
H -1.48 -0.58 -1.15